## Calculated geometry (gas phase, Å, at the energy minimum)

33
C15H10F3N3O2
H 1.244 -1.977 -2.717
H 3.833 -0.562 -0.381
H -1.402 -1.578 2.672
H 2.384 -1.585 -0.287
N -4.261 0.813 1.459
C 1.571 -0.202 -4.050
F 0.814 -2.143 3.429
H -3.691 -0.839 2.541
C 0.707 0.299 0.794
C -0.219 1.233 0.320
H -2.269 1.860 0.270
O -5.549 0.435 2.001
C 0.267 -0.718 1.642
H 3.227 1.643 -2.048
N -7.303 1.997 1.280
F 1.282 -2.837 1.451
C -6.450 1.281 1.599
F 2.451 -1.262 2.342
C -1.995 0.115 1.494
C -1.558 1.142 0.652
O 2.677 1.551 0.492
N 2.725 0.913 -2.521
H 2.410 1.831 -4.421
C -1.076 -0.801 1.994
C 2.380 -0.281 -1.946
C -3.397 -0.023 1.886
H 1.080 -0.463 -4.970
C 1.209 -1.740 2.220
H 0.132 2.028 -0.321
C 2.127 0.484 0.327
C 1.655 -0.994 -2.872
C 2.754 -0.593 -0.532
C 2.239 0.971 -3.800

Structure: N#CO/N=C/c1ccc(C(=O)Cc2ccc[nH]2)c(C(F)(F)F)c1

38
C17H18O2S
C 2.807 2.302 0.764
H 3.862 4.056 1.328
H 6.109 3.053 0.992
O 0.030 1.806 0.124
C -3.956 0.175 -1.084
O -0.524 -0.347 0.441
C -4.580 -1.196 -1.346
C -2.429 0.154 -0.947
S -2.973 -2.589 0.522
H -1.988 0.992 0.987
H 1.036 -1.801 -0.467
H -3.547 -0.622 1.715
H -5.203 -1.776 0.644
H -4.057 -1.661 -2.184
C 4.176 0.381 0.146
C -4.589 -2.163 -0.171
H -1.973 -1.240 2.193
C 3.946 3.030 0.996
H 5.294 -1.373 -0.416
H 3.292 -2.764 -0.813
H -4.214 0.818 -1.926
C 3.193 -1.738 -0.492
H -2.029 -0.686 -1.517
H -5.022 -3.115 -0.480
H 1.839 2.753 0.898
C 1.745 0.121 0.092
C -1.917 0.028 0.480
C 1.910 -1.191 -0.299
H -4.416 0.638 -0.206
C 4.301 -0.966 -0.274
C 5.332 1.164 0.390
H -5.618 -1.057 -1.660
C 0.356 0.646 0.218
C 5.223 2.463 0.806
H 6.303 0.710 0.242
H -2.000 1.064 -1.363
C 2.886 0.952 0.329
C -2.606 -1.021 1.335

Structure: O=C(O[C@H]1CCCCSC1)c1cccc2ccccc12